# Interaction energies (computed, gas phase, molecules kept rigid in the shapes that they have in contact, zero with the same shapes far apart, machine-learned potential, ±0.004 eV)

## C=CC[SiH2]C[SiH3] and ethylene oxide, C1CO1, Si···O

distance (Å)	energy (eV)
2.83	-0.134
3.03	-0.203
3.23	-0.220
3.43	-0.209
3.63	-0.187
3.93	-0.149
4.23	-0.115
4.73	-0.073
5.23	-0.047
6.23	-0.022
7.23	-0.011
9.23	-0.004

## C=CCCP and trimethylamine, CN(C)C, C···N

distance (Å)	energy (eV)
3.09	-0.087
3.29	-0.163
3.49	-0.180
3.69	-0.170
3.89	-0.150
4.19	-0.117
4.49	-0.089
4.99	-0.055
5.49	-0.034
6.49	-0.014
7.49	-0.007
9.49	-0.002

## C#CO and thiophene, c1ccsc1, H···C

distance (Å)	energy (eV)
1.90	-0.129
2.10	-0.238
2.30	-0.264
2.50	-0.249
2.70	-0.220
3.00	-0.171
3.30	-0.129
3.80	-0.081
4.30	-0.051
5.30	-0.022
6.30	-0.011
8.30	-0.003